Bond dissociation enthalpies, computed (isolated molecules, 298.15 K, ±2 kJ/mol)

**COC(=O)CC(Cl)C(C)(C)C**

bond	radicals formed	bond dissociation enthalpy (kJ/mol)
C-C	[CH2]C(=O)OC + CC(C)(C)[CH]Cl	347.5
C-C	COC(=O)CC(Cl)[C](C)C + methyl radical ([CH3])	354.2
C-Cl	COC(=O)C[CH]C(C)(C)C + chlorine atom ([Cl])	354.5
C-C	COC(=O)C[CH]Cl + tert-butyl radical (C[C](C)C)	355.5
C-O	methyl radical ([CH3]) + CC(C)(C)C(Cl)CC([O])=O	370.1
C-C	CO[C]=O + [CH2]C(Cl)C(C)(C)C	386.8
C-H	COC(=O)[CH]C(Cl)C(C)(C)C + hydrogen atom ([H])	392.7
C-H	COC(=O)C[C](Cl)C(C)(C)C + hydrogen atom ([H])	405.0
C-H	[CH2]OC(=O)CC(Cl)C(C)(C)C + hydrogen atom ([H])	417.2
C-O	methoxy radical (C[O]) + CC(C)(C)C(Cl)C[C]=O	423.1
C-H	[CH2]C(C)(C)C(Cl)CC(=O)OC + hydrogen atom ([H])	424.8

**COC(=O)CC(Cl)C(N)=O**

bond	radicals formed	bond dissociation enthalpy (kJ/mol)
C-Cl	COC(=O)C[CH]C(N)=O + chlorine atom ([Cl])	326.9
C-C	[CH2]C(=O)OC + NC(=O)[CH]Cl	333.2
C-C	COC(=O)C[CH]Cl + N[C]=O	355.5
C-O	methyl radical ([CH3]) + NC(=O)C(Cl)CC([O])=O	373.2
C-H	COC(=O)C[C](Cl)C(N)=O + hydrogen atom ([H])	382.4
C-C	CO[C]=O + [CH2]C(Cl)C(N)=O	394.7
C-H	COC(=O)[CH]C(Cl)C(N)=O + hydrogen atom ([H])	404.8
C-H	[CH2]OC(=O)CC(Cl)C(N)=O + hydrogen atom ([H])	417.6
C-O	methoxy radical (C[O]) + NC(=O)C(Cl)C[C]=O	424.6
C-N	COC(=O)CC(Cl)[C]=O + amino radical ([NH2])	430.0
N-H	COC(=O)CC(Cl)C([NH])=O + hydrogen atom ([H])	479.0

**COC(=O)CC([SiH3])Cl**

bond	radicals formed	bond dissociation enthalpy (kJ/mol)
C-Cl	COC(=O)C[CH][SiH3] + chlorine atom ([Cl])	330.6
C-C	[CH2]C(=O)OC + [SiH3][CH]Cl	332.7
C-Si	COC(=O)C[CH]Cl + [SiH3]	341.1
C-O	methyl radical ([CH3]) + [O]C(=O)CC([SiH3])Cl	371.3
C-C	CO[C]=O + [CH2]C([SiH3])Cl	383.1
Si-H	COC(=O)CC([SiH2])Cl + hydrogen atom ([H])	386.1
C-H	COC(=O)[CH]C([SiH3])Cl + hydrogen atom ([H])	387.7
C-H	COC(=O)C[C]([SiH3])Cl + hydrogen atom ([H])	389.6
C-H	[CH2]OC(=O)CC([SiH3])Cl + hydrogen atom ([H])	417.2
C-O	methoxy radical (C[O]) + O=[C]CC([SiH3])Cl	423.0